# Proton affinities, computed (isolated molecules, 298.15 K, from a machine-learned potential, ±0.5 kcal/mol)

## CC(C)(CBr)C(N)=O

ion formed: atom | proton affinity (kcal/mol)
CC(C)(CBr)C(N)=[OH+]: O | 212.0

## ON=Cc1nccnn1

ON=Cc1nccn[nH+]1: N | 215.2
O[NH+]=Cc1nccnn1: N | 208.7
ON=Cc1ncc[nH+]n1: N | 207.4
ON=Cc1nncc[nH+]1: N | 206.1